# Calculated reaction enthalpies from bond strengths (isolated molecules, 298.15 K, bond dissociation enthalpies in kJ/mol, machine-learned potential, ±2 kJ/mol)

COc1cc(C(N)=O)ccn1 + ClCl -> COc1cc(Cl)ccn1 + NC(=O)Cl; broken C-C in COc1cc(C(N)=O)ccn1 415, Cl-Cl in ClCl 242; formed C-Cl in COc1cc(Cl)ccn1 403, C-Cl in NC(=O)Cl 353; ΔH 657 - 756 = -99 kJ/mol

COc1cc(C2CC2)ccn1 + S -> Sc1cc(C2CC2)ccn1 + CO; broken C-O in COc1cc(C2CC2)ccn1 437, S-H in S 380; formed C-S in Sc1cc(C2CC2)ccn1 356, O-H in CO 438; ΔH 817 - 794 = 23 kJ/mol